Relaxed molecules, calculated positions (pm). Atoms in the order of the SMILES, hydrogens last

## COC[C@H]1C(=O)N[C@H]1B(O)O

Angles: C1–O2–C3 112°, O2–C3–C4 107°, C3–C4–C5 117°, C3–C4–C8 117°, C5–C4–C8 86°, C4–C5–O6 135°, C4–C5–N7 92°, O6–C5–N7 133°, C5–N7–C8 95°, C4–C8–N7 87°, C4–C8–B9 117°, N7–C8–B9 115°, C8–B9–O10 117°, C8–B9–O11 123°, O10–B9–O11 120°

C1: at (-124.8, -199.9, -93.6)
O2: at (-43.3, -86.3, -75.4)
C3: at (80.9, -118.1, -16.5)
C4: at (147.4, 12.1, 18.9)
C5: at (168.8, 112.5, -95.6)
O6: at (234.2, 114.5, -196.3)
N7: at (84.8, 204.1, -37.0)
C8: at (57.3, 122.0, 83.4)
B9: at (-95.6, 86.6, 105.4)
O10: at (-126.4, 3.9, 209.3)
O11: at (-195.6, 145.3, 34.2)
H12: at (-76.9, -272.0, -160.4)
H13: at (-145.4, -248.4, 2.3)
H14: at (-217.9, -166.0, -137.9)
H15: at (143.2, -175.2, -86.2)
H16: at (65.0, -178.2, 73.7)
H17: at (240.3, -5.5, 73.0)
H18: at (83.2, 304.0, -50.0)
H19: at (102.8, 162.9, 173.8)
H20: at (-221.2, -9.2, 217.2)
H21: at (-160.7, 190.8, -42.7)

## FC[C@H]1N[C@@H]1c1ccc(F)cc1

Angles: F1–C2–C3 110°, C2–C3–N4 120°, C2–C3–C5 121°, N4–C3–C5 60°, C3–N4–C5 61°, C3–C5–N4 59°, C3–C5–C6 121°, N4–C5–C6 117°, C5–C6–C7 121°, C5–C6–C12 120°, C7–C6–C12 119°, C6–C7–C8 121°, C7–C8–C9 119°, C8–C9–F10 119°, C8–C9–C11 122°, F10–C9–C11 119°, C9–C11–C12 118°, C6–C12–C11 121°

F1: at (148.3, -128.1, 326.1)
C2: at (29.1, -179.0, 276.5)
C3: at (-30.4, -83.3, 177.7)
N4: at (-25.1, 60.3, 203.4)
C5: at (55.9, 3.2, 93.9)
C6: at (17.7, 39.6, -44.9)
C7: at (-106.5, 96.5, -72.8)
C8: at (-142.7, 127.0, -203.3)
C9: at (-52.9, 100.3, -305.0)
F10: at (-87.5, 130.0, -431.5)
C11: at (71.4, 44.8, -281.1)
C12: at (105.9, 14.7, -149.8)
H13: at (-37.6, -193.8, 361.4)
H14: at (50.6, -275.2, 229.9)
H15: at (-124.2, -117.1, 134.8)
H16: at (36.1, 77.2, 282.6)
H17: at (162.2, -5.4, 112.2)
H18: at (-173.7, 118.3, 9.1)
H19: at (-238.3, 171.7, -226.8)
H20: at (138.8, 26.4, -363.3)
H21: at (203.0, -28.3, -129.0)